## Molecules in contact, computed (isolated molecules, best geometry found, against the relaxed molecules far apart, ±0.1 kcal/mol)

pair                          binding energy (kcal/mol)  closest contact
c1ccoc1 with C1CCCC1          2.9                        O···H 2.67 Å
C=CC[SiH3] with CBr           3.3                        H···H 2.58 Å
CCO with c1ccoc1              4.0                        H···C 2.41 Å
O=C(Br)CF with FC(F)F         4.1                        O···H 2.56 Å
C=C(C)CC[SiH3] with O         4.2                        C···H 2.43 Å
BCC1CC1 with c1ccccc1         4.5                        H···H 2.59 Å
OCCP with C1CCOC1             5.8                        H···O 1.85 Å
C=CC[C@@H]1CO1 with CNC(C)=O  6.1                        H···H 2.63 Å
O=C([SiH3])C[SiH3] with COC   6.1                        H···H 2.69 Å
O=[N+]([O-])CCl with C=O      6.7                        H···O 2.45 Å
N#CC1C=C1 with N#Cc1ccccc1    6.8                        N···H 2.35 Å
CC(=O)CC=N with NC=O          11.1                       N···H 2.01 Å